Bonds broken and formed, computed (isolated molecules, 298.15 K, bond dissociation enthalpies in kJ/mol, ±2 kJ/mol):

C=CNc1ccncn1 + hydrogen, [H][H] -> ethylene, C=C + Nc1ccncn1
Broken: C-N in C=CNc1ccncn1 410, H-H in hydrogen, [H][H] 435
Formed: C-H in ethylene, C=C 462, N-H in Nc1ccncn1 420
ΔH = 845 - 882 = -37 kJ/mol